Relaxed molecules: calculated positions (Å); atoms in no particular order

Positions:
H1 -1.00 -0.57 3.03
H2 -1.85 1.59 -1.88
H3 -0.15 -0.20 -0.14
C4 -0.31 -1.14 2.41
H5 -1.59 1.49 -3.70
H6 -1.75 -2.58 1.86
H7 1.51 -0.44 3.29
H8 1.50 2.20 -1.09
C9 0.82 1.37 -1.15
C10 -0.73 -2.23 1.77
C11 1.07 -0.61 2.30
C12 -1.23 1.27 -2.71
C13 0.21 1.09 -2.47
O14 -0.66 -0.03 -2.55
C15 0.53 0.64 -0.07
H16 -0.06 -2.80 1.14
H17 1.72 -1.28 1.75
S18 1.12 1.04 1.53
H19 0.87 1.20 -3.32

Bonds of each atom but hydrogen, with their lengths:
C4: H1 1.09, C10 1.33, C11 1.48
C9: H8 1.07, C13 1.48, C15 1.34
C10: C4 1.33, H6 1.08, H16 1.08
C11: C4 1.48, H7 1.10, H17 1.08, S18 1.82
C12: H2 1.08, H5 1.08, C13 1.47, O14 1.43
C13: C9 1.48, C12 1.47, O14 1.42, H19 1.08
O14: C12 1.43, C13 1.42
C15: H3 1.08, C9 1.34, S18 1.75
S18: C11 1.82, C15 1.75

Double bonds: C4=C10, C9=C15

C15=C9 E: S18 and C13 on opposite sides

SMILES: C=CCS/C=C/[C@@H]1CO1

Atoms in the order of the SMILES: C10, C4, C11, S18, C15, C9, C13, C12, O14


Positions:
H1 0.00 -0.27 -3.90
C2 1.82 -1.08 2.73
C3 2.40 -0.17 3.61
C4 -1.46 -0.48 -2.30
C5 2.13 1.19 3.51
C6 -1.88 -1.44 -4.28
H7 -3.82 -2.23 -3.51
H8 -0.48 2.29 0.71
H9 2.04 -2.13 2.83
H10 2.58 1.88 4.21
H11 1.23 0.45 -1.00
O12 -2.66 -1.11 -2.21
H13 0.51 -1.32 1.06
Cl14 3.47 -0.74 4.85
C15 0.30 1.02 -0.95
C16 -1.40 0.38 0.12
C17 0.96 -0.61 1.75
H18 -2.27 0.04 0.66
H19 -1.81 -1.78 -5.30
C20 -0.22 1.25 0.52
C21 -2.90 -1.69 -3.42
C22 0.68 0.75 1.62
H23 1.05 2.69 2.44
H24 0.38 1.92 -1.56
C25 1.26 1.64 2.52
C26 -0.94 -0.65 -3.55
C27 -0.96 0.20 -1.15

Bonds of each atom but hydrogen, with their lengths:
C2: C3 1.39, H9 1.08, C17 1.39
C3: C2 1.39, C5 1.39, Cl14 1.73
C4: O12 1.36, C26 1.36, C27 1.43
C5: C3 1.39, H10 1.08, C25 1.39
C6: H19 1.08, C21 1.36, C26 1.43
O12: C4 1.36, C21 1.36
Cl14: C3 1.73
C15: H11 1.09, C20 1.58, H24 1.09, C27 1.52
C16: H18 1.08, C20 1.52, C27 1.36
C17: C2 1.39, H13 1.09, C22 1.39
C20: H8 1.09, C15 1.58, C16 1.52, C22 1.51
C21: C6 1.36, H7 1.07, O12 1.36
C22: C17 1.39, C20 1.51, C25 1.39
C25: C5 1.39, C22 1.39, H23 1.07
C26: H1 1.07, C4 1.36, C6 1.43
C27: C4 1.43, C15 1.52, C16 1.36

Double bond: C16=C27
Aromatic bonds: C2:C3, C2:C17, C3:C5, C4:O12, C4:C26, C5:C25, C6:C21, C6:C26, O12:C21, C17:C22, C22:C25

SMILES: Clc1ccc([C@@H]2C=C(c3ccco3)C2)cc1

Atoms in the order of the SMILES: Cl14, C3, C2, C17, C22, C20, C16, C27, C4, C26, C6, C21, O12, C15, C25, C5